# Proton affinities, calculated (isolated molecules, 298.15 K, ±0.5 kcal/mol)

## CC(=O)ONC[Si](C)(C)C

{"ion_formed": "CC(=O)O[NH2+]C[Si](C)(C)C", "atom": "N", "proton_affinity_kcal_per_mol": 219.3}
{"ion_formed": "CC(=[OH+])ONC[Si](C)(C)C", "atom": "O", "proton_affinity_kcal_per_mol": 210.2}

## COC(=O)c1cc(C(=O)O)on1

{"ion_formed": "COC(=O)c1cc(C(=O)O)o[nH+]1", "atom": "N", "proton_affinity_kcal_per_mol": 199.2}
{"ion_formed": "COC(=[OH+])c1cc(C(=O)O)on1", "atom": "O", "proton_affinity_kcal_per_mol": 195.3}
{"ion_formed": "COC(=O)c1cc(C(O)=[OH+])on1", "atom": "O", "proton_affinity_kcal_per_mol": 186.9}
{"ion_formed": "C[OH+]C(=O)c1cc(C(=O)O)on1", "atom": "O", "proton_affinity_kcal_per_mol": 177.0}
{"ion_formed": "COC(=O)c1cc(C(=O)[OH2+])on1", "atom": "O", "proton_affinity_kcal_per_mol": 165.9}

## CC(=C=O)S(C)(=O)=O

{"ion_formed": "CC(=C=O)S(C)(=O)=[OH+]", "atom": "O", "proton_affinity_kcal_per_mol": 190.2}
{"ion_formed": "CC(=C=[OH+])S(C)(=O)=O", "atom": "O", "proton_affinity_kcal_per_mol": 157.9}

## CC(=O)C1=CC(C(C)=O)C1

{"ion_formed": "CC(=O)C1C=C(C(C)=[OH+])C1", "atom": "O", "proton_affinity_kcal_per_mol": 203.9}
{"ion_formed": "CC(=O)C1=CC(C(C)=[OH+])C1", "atom": "O", "proton_affinity_kcal_per_mol": 199.2}

## NC(=O)c1nc(S)cs1

{"ion_formed": "NC(=O)c1[nH+]c(S)cs1", "atom": "N", "proton_affinity_kcal_per_mol": 210.8}
{"ion_formed": "NC(=[OH+])c1nc(S)cs1", "atom": "O", "proton_affinity_kcal_per_mol": 207.5}
{"ion_formed": "NC(=O)c1nc([SH2+])cs1", "atom": "S", "proton_affinity_kcal_per_mol": 182.8}

## O=CC=CC(O)Oc1ccccc1

{"ion_formed": "O=CC=CC(O)[OH+]c1ccccc1", "atom": "O", "proton_affinity_kcal_per_mol": 200.7}
{"ion_formed": "OC(C=CC=[OH+])Oc1ccccc1", "atom": "O", "proton_affinity_kcal_per_mol": 196.4}